# Calculated tautomers (isolated molecules, 298.15 K, ±0.02 eV)

tautomer A                     tautomer B                     ΔH (A to B) (eV)  ΔG (A to B) (eV)
C=C(O)Oc1cccnc1                CC(=O)Oc1cccnc1                -1.059            -1.078
C=C(O)NC1CCCC(S)CC1(C)F        CC(=O)NC1CCCC(S)CC1(C)F        -1.097            -1.141
CC(O)=NC1CCCC(S)CC1(C)F        CC(=O)NC1CCCC(S)CC1(C)F        -0.567            -0.617
CC(=O)Oc1cc(N(C)C)n[nH]1       CC(=O)Oc1cc(N(C)C)[nH]n1       0.064             0.053
C=C(O)Oc1cc(N(C)C)n[nH]1       CC(=O)Oc1cc(N(C)C)[nH]n1       -1.112            -1.137
C=C(O)Oc1cc(N(C)C)[nH]n1       CC(=O)Oc1cc(N(C)C)[nH]n1       -0.964            -0.993
Nc1cccc(C=CC=CO)c1             Nc1cccc(C=CCC=O)c1             -0.136            -0.148
C=C(O)c1cccc(C(=O)C=C(O)OC)c1  COC(=O)CC(=O)c1cccc(C(C)=O)c1  -0.844            -0.903
C=C(O)c1cccc(C(O)=CC(=O)OC)c1  COC(=O)CC(=O)c1cccc(C(C)=O)c1  -0.443            -0.489
C=C(O)c1cccc(C(=O)CC(=O)OC)c1  COC(=O)CC(=O)c1cccc(C(C)=O)c1  -0.583            -0.594
C=C(O)C(O)OCC#N                CC(O)C(=O)OCC#N                -1.012            -1.027
CC(O)=C(O)OCC#N                CC(O)C(=O)OCC#N                -1.036            -1.042
CC(=O)C(O)OCC#N                CC(O)C(=O)OCC#N                -0.442            -0.437
COP(C)(=O)OCC=C(O)O            COP(C)(=O)OCCC(=O)O            -0.667            -0.672
CS(=O)(=O)C=C(O)OC(=O)CF       CS(=O)(=O)CC(=O)OC(=O)CF       -0.462            -0.461
CS(=O)(=O)C=C(O)OC(O)=CF       CS(=O)(=O)CC(=O)OC(=O)CF       -1.382            -1.402
CS(=O)(=O)CC(=O)OC(O)=CF       CS(=O)(=O)CC(=O)OC(=O)CF       -0.770            -0.763